Conformers of O/N=C\N1CNCC[C@@H]1[C@H](O)c1ccc2conc2n1 (computed, isolated molecules, atoms numbered as in the SMILES, hydrogens last, ±0.4 kJ/mol):

| conformer | shape | energy above the lowest (kJ/mol) |
| --- | --- | --- |
| 1 | H21-O1-N2-C3 -178°; N2-C3-N4-C5 162°; C8-C9-C10-O11 -172°; C9-C10-O11-H32 -33°; C9-C10-C12-C13 80°; hydrogen bond O11-H···O1 1.89 Å | 0.00 |
| 2 | H21-O1-N2-C3 178°; N2-C3-N4-C5 157°; C8-C9-C10-O11 -157°; C9-C10-O11-H32 -51°; C9-C10-C12-C13 175°; hydrogen bond O11-H···O1 1.90 Å | 1.93 |
| 3 | H21-O1-N2-C3 177°; N2-C3-N4-C5 48°; C8-C9-C10-O11 -172°; C9-C10-O11-H32 34°; C9-C10-C12-C13 87° | 3.05 |
| 4 | H21-O1-N2-C3 179°; N2-C3-N4-C5 26°; C8-C9-C10-O11 62°; C9-C10-O11-H32 -111°; C9-C10-C12-C13 -79°; hydrogen bond O11-H···N20 2.00 Å | 4.13 |
| 5 | H21-O1-N2-C3 180°; N2-C3-N4-C5 174°; C8-C9-C10-O11 58°; C9-C10-O11-H32 -105°; C9-C10-C12-C13 -85°; hydrogen bond O11-H···N20 2.05 Å | 9.44 |